**Computed dissociation curves of C=C/C=N/S and chloroform, ClC(Cl)Cl, S···Cl (gas phase, molecules kept rigid in the shapes that they have in contact, zero with the same shapes far apart, machine-learned potential, ±0.1 kcal/mol)**

{"distance_angstrom": 3.70, "interaction_energy_kcal_per_mol": -2.3}
{"distance_angstrom": 3.90, "interaction_energy_kcal_per_mol": -5.1}
{"distance_angstrom": 4.10, "interaction_energy_kcal_per_mol": -5.7}
{"distance_angstrom": 4.30, "interaction_energy_kcal_per_mol": -5.3}
{"distance_angstrom": 4.50, "interaction_energy_kcal_per_mol": -4.6}
{"distance_angstrom": 4.80, "interaction_energy_kcal_per_mol": -3.5}
{"distance_angstrom": 5.10, "interaction_energy_kcal_per_mol": -2.6}
{"distance_angstrom": 5.60, "interaction_energy_kcal_per_mol": -1.5}
{"distance_angstrom": 6.10, "interaction_energy_kcal_per_mol": -0.9}
{"distance_angstrom": 7.10, "interaction_energy_kcal_per_mol": -0.4}
{"distance_angstrom": 8.10, "interaction_energy_kcal_per_mol": -0.2}
{"distance_angstrom": 10.10, "interaction_energy_kcal_per_mol": -0.1}